Computed positions (Å), relaxed molecules. Atoms in the order of the SMILES, hydrogens last

## SCC#C[C@H]1CO1

atom x y z
S1 0.758 1.931 2.561
C2 0.845 2.165 0.756
C3 0.507 0.969 0.004
C4 0.190 -0.026 -0.601
C5 -0.165 -1.220 -1.329
C6 -0.828 -2.340 -0.654
O7 -1.563 -1.472 -1.512
H8 -0.526 1.561 2.585
H9 0.204 2.993 0.466
H10 1.875 2.459 0.558
H11 0.439 -1.435 -2.201
H12 -1.057 -2.244 0.399
H13 -0.680 -3.343 -1.032

## CS(=O)(=O)[C@H]1C(=O)OC[C@H]1C(=O)O

atom x y z
C1 1.807 -1.999 -0.855
S2 0.226 -1.248 -0.661
O3 -0.618 -2.134 0.084
O4 -0.205 -0.732 -1.926
C5 0.580 0.171 0.396
C6 1.407 1.177 -0.402
O7 2.575 1.098 -0.651
O8 0.626 2.190 -0.801
C9 -0.746 1.967 -0.421
C10 -0.668 0.989 0.745
C11 -1.955 0.239 0.994
O12 -2.905 0.249 0.261
O13 -1.918 -0.392 2.177
H14 2.136 -2.379 0.107
H15 2.501 -1.267 -1.258
H16 1.648 -2.816 -1.554
H17 1.129 -0.199 1.258
H18 -1.284 1.538 -1.262
H19 -1.168 2.927 -0.146
H20 -0.433 1.527 1.666
H21 -2.735 -0.902 2.247